## Computed enthalpies of homolysis of OCCc1ncc(Br)s1 (isolated molecules, 298.15 K, ±0.5 kcal/mol)

bond: radicals formed; enthalpy of homolysis (kcal/mol)
C-C: [CH2]O + [CH2]c1ncc(Br)s1; 75.8
C-Br: OCCc1nc[c]s1 + [Br]; 83.8
C-H: OC[CH]c1ncc(Br)s1 + [H]; 87.8
C-H: O[CH]Cc1ncc(Br)s1 + [H]; 94.5
C-O: [OH] + [CH2]Cc1ncc(Br)s1; 96.7
C-C: [CH2]CO + Brc1cn[c]s1; 106.3
O-H: [O]CCc1ncc(Br)s1 + [H]; 107.4
C-H: OCCc1n[c]c(Br)s1 + [H]; 116.1